## Enthalpies of isomers of C14H23ClF2N3O3P (calculated, isolated molecules, 298.15 K, from a machine-learned potential, ±1.4 kJ/mol)

{"isomer": "C[C@H](COc1ncn[nH]1)[C@@]1(C(F)F)[C@H](C)O[C@@H](O)[C@@H](Cl)[C@@H]1P(C)C", "enthalpy_above_the_lowest_of_these_kj_per_mol": 0.0}
{"isomer": "C[C@H](COc1ncn[nH]1)[C@]1(C(F)F)[C@H](C)O[C@@H](O)[C@H](Cl)[C@@H]1P(C)C", "enthalpy_above_the_lowest_of_these_kj_per_mol": 1.0}
{"isomer": "C[C@H]1O[C@H](O)[C@@H](Cl)[C@@H](P(C)C)[C@@]1(C(F)F)[C@H](C)COc1ncn[nH]1", "enthalpy_above_the_lowest_of_these_kj_per_mol": 6.9}
{"isomer": "C[C@H]1O[C@H](O)[C@H](Cl)[C@H](P(C)C)[C@@]1(C(F)F)[C@H](C)COc1ncn[nH]1", "enthalpy_above_the_lowest_of_these_kj_per_mol": 16.1}